Distorted molecules, calculated positions (Å) and forces (eV/Å, ±0.009). Atoms in the order of the SMILES, hydrogens last

CC(=O)CO[P@@](=O)(O)OP(=O)(O)O

Energy above the relaxed shape: 0.896 eV

| atom | x (Å) | y (Å) | z (Å) | Fx (eV/Å) | Fy (eV/Å) | Fz (eV/Å) |
| --- | --- | --- | --- | --- | --- | --- |
| C1 | 1.359 | -1.360 | 2.851 | 0.032 | 0.015 | -0.013 |
| C2 | 0.654 | -1.000 | 1.579 | 0.005 | 0.002 | -0.075 |
| O3 | -0.555 | -0.906 | 1.518 | -0.059 | 0.022 | -0.024 |
| C4 | 1.546 | -0.765 | 0.383 | 0.078 | 0.063 | 0.126 |
| O5 | 0.814 | -0.475 | -0.788 | -0.536 | -1.926 | 0.124 |
| P6 | 0.622 | 0.937 | -1.367 | 8.011 | 6.235 | 5.225 |
| O7 | 1.763 | 1.894 | -0.807 | -4.129 | -3.516 | -1.986 |
| O8 | 0.603 | 0.866 | -2.852 | -1.015 | -0.782 | -2.648 |
| O9 | -0.741 | 1.477 | -0.835 | -1.560 | -0.178 | -0.031 |
| P10 | -2.109 | 0.794 | -1.307 | -0.809 | 0.053 | 0.152 |
| O11 | -1.974 | 0.267 | -2.669 | 0.158 | -0.005 | 0.030 |
| O12 | -2.487 | -0.173 | -0.168 | 0.015 | 0.032 | -0.078 |
| O13 | -3.185 | 1.921 | -1.156 | 0.063 | -0.077 | -0.005 |
| H14 | 2.022 | -0.546 | 3.144 | -0.006 | 0.000 | -0.007 |
| H15 | 0.632 | -1.544 | 3.634 | -0.006 | -0.004 | -0.003 |
| H16 | 1.978 | -2.244 | 2.699 | -0.004 | 0.004 | 0.000 |
| H17 | 2.245 | 0.043 | 0.612 | -0.064 | 0.111 | -0.124 |
| H18 | 2.124 | -1.672 | 0.201 | -0.053 | 0.020 | -0.055 |
| H19 | -0.297 | 0.551 | -3.103 | -0.140 | -0.069 | -0.657 |
| H20 | -1.736 | -0.492 | 0.381 | 0.039 | -0.041 | 0.078 |
| H21 | -3.383 | 2.336 | -2.000 | -0.021 | 0.042 | -0.028 |

FC/C=C/OCC(F)F

Energy above the relaxed shape: 0.244 eV

| atom | x (Å) | y (Å) | z (Å) | Fx (eV/Å) | Fy (eV/Å) | Fz (eV/Å) |
| --- | --- | --- | --- | --- | --- | --- |
| F1 | 0.512 | 3.506 | 0.994 | -0.024 | 0.230 | 0.027 |
| C2 | 1.359 | 2.506 | 0.513 | 0.503 | 0.141 | 1.560 |
| C3 | 0.612 | 1.242 | 0.442 | 0.278 | -0.552 | -0.071 |
| C4 | 0.417 | 0.667 | -0.735 | 0.109 | 1.201 | -2.111 |
| O5 | -0.203 | -0.469 | -1.051 | -0.620 | -1.390 | 1.383 |
| C6 | -0.658 | -1.224 | 0.097 | -1.953 | 1.125 | -1.161 |
| C7 | -1.346 | -2.455 | -0.435 | 1.828 | -0.495 | -0.558 |
| F8 | -1.859 | -3.120 | 0.592 | -0.847 | -0.282 | 0.765 |
| F9 | -0.392 | -3.289 | -0.964 | 0.096 | 0.091 | -0.113 |
| H10 | 2.199 | 2.438 | 1.261 | -0.690 | 0.111 | -0.882 |
| H11 | 1.718 | 2.830 | -0.448 | 0.235 | 0.013 | -0.356 |
| H12 | 0.314 | 0.735 | 1.339 | -0.047 | 0.110 | 0.396 |
| H13 | 0.682 | 1.161 | -1.701 | 0.072 | -0.231 | 1.060 |
| H14 | -1.437 | -0.660 | 0.672 | 0.700 | -0.150 | -0.470 |
| H15 | 0.133 | -1.485 | 0.752 | 0.903 | -0.352 | 0.487 |
| H16 | -2.051 | -2.323 | -1.237 | -0.544 | 0.428 | 0.044 |

CCC(O)=C=O

Energy above the relaxed shape: 6.135 eV

| atom | x (Å) | y (Å) | z (Å) | Fx (eV/Å) | Fy (eV/Å) | Fz (eV/Å) |
| --- | --- | --- | --- | --- | --- | --- |
| C1 | -0.422 | -0.067 | 1.447 | -2.780 | 0.957 | -3.367 |
| C2 | 0.747 | 0.151 | 0.342 | -5.854 | 1.546 | -1.717 |
| C3 | 0.135 | -0.019 | -1.287 | 5.441 | -4.143 | 8.334 |
| O4 | -0.618 | 0.932 | -1.525 | -5.760 | 6.565 | -3.086 |
| C5 | 0.831 | -0.985 | -1.880 | -9.903 | 32.960 | 16.002 |
| O6 | 0.992 | -1.828 | -2.338 | 8.480 | -33.334 | -17.788 |
| H7 | -0.159 | 0.308 | 2.389 | 1.252 | -0.946 | 1.865 |
| H8 | -1.063 | -1.063 | 1.322 | 1.888 | 2.010 | 0.718 |
| H9 | -1.217 | 0.778 | 1.389 | 0.659 | -1.198 | -1.027 |
| H10 | 1.192 | 1.104 | 0.522 | 0.207 | 0.771 | -0.306 |
| H11 | 1.359 | -0.553 | 0.614 | 3.973 | -3.964 | 0.848 |
| H12 | -1.591 | 0.991 | -1.232 | 2.396 | -1.223 | -0.476 |

Fc1ccc([C@@H]2C[C@@H]2C(F)(F)F)cc1

Energy above the relaxed shape: 5.210 eV

| atom | x (Å) | y (Å) | z (Å) | Fx (eV/Å) | Fy (eV/Å) | Fz (eV/Å) |
| --- | --- | --- | --- | --- | --- | --- |
| F1 | -3.741 | 0.002 | -2.433 | 2.993 | -0.137 | 0.761 |
| C2 | -2.345 | -0.082 | -1.899 | -5.702 | -3.271 | -0.190 |
| C3 | -2.017 | -1.317 | -1.377 | 5.531 | 4.094 | 0.890 |
| C4 | -0.611 | -1.283 | -0.759 | -8.435 | -2.297 | -3.097 |
| C5 | -0.013 | -0.149 | -0.669 | 5.515 | 4.218 | 0.740 |
| C6 | 1.394 | -0.010 | -0.192 | -3.485 | -2.950 | 7.802 |
| C7 | 1.550 | -1.117 | 1.065 | 4.650 | -0.529 | 2.619 |
| C8 | 1.844 | 0.369 | 1.299 | -8.532 | -2.434 | -2.219 |
| C9 | 0.775 | 1.125 | 2.093 | 0.877 | -0.452 | -1.602 |
| F10 | -0.340 | 0.410 | 2.117 | -0.944 | 0.779 | -0.349 |
| F11 | 0.539 | 2.401 | 1.527 | 0.159 | -2.081 | 1.598 |
| F12 | 1.151 | 1.194 | 3.360 | 0.197 | 1.221 | 0.317 |
| C13 | -0.386 | 1.040 | -1.184 | -8.078 | -3.681 | -1.983 |
| C14 | -1.722 | 1.059 | -1.749 | 5.018 | 1.338 | 1.017 |
| H15 | -2.627 | -2.104 | -1.511 | -1.647 | -2.761 | -0.167 |
| H16 | -0.359 | -2.210 | -0.487 | 1.807 | -2.908 | 1.479 |
| H17 | 2.131 | -0.269 | -0.756 | 4.370 | -0.802 | -3.830 |
| H18 | 2.669 | -1.717 | 1.329 | -3.220 | 1.537 | -1.614 |
| H19 | 0.821 | -1.651 | 1.786 | 0.561 | 1.374 | -1.957 |
| H20 | 2.678 | 0.823 | 1.341 | 6.250 | 2.475 | 0.493 |
| H21 | 0.134 | 1.846 | -1.164 | 3.338 | 4.892 | 0.327 |
| H22 | -2.039 | 1.898 | -2.222 | -1.222 | 2.376 | -1.032 |

C[S@@](=O)c1cccc(/C=C/C#N)c1

Energy above the relaxed shape: 0.521 eV

| atom | x (Å) | y (Å) | z (Å) | Fx (eV/Å) | Fy (eV/Å) | Fz (eV/Å) |
| --- | --- | --- | --- | --- | --- | --- |
| C1 | -0.246 | -2.963 | -1.875 | -0.631 | 0.225 | 0.182 |
| S2 | -1.169 | -1.409 | -2.204 | 8.512 | 0.226 | -4.909 |
| O3 | -2.366 | -1.433 | -1.556 | -7.183 | -0.254 | 4.487 |
| C4 | 0.031 | -0.375 | -1.286 | -0.778 | -0.250 | 0.171 |
| C5 | 1.315 | -0.075 | -1.738 | -0.082 | -0.106 | -0.112 |
| C6 | 2.125 | 0.739 | -0.960 | -0.054 | -0.020 | -0.017 |
| C7 | 1.645 | 1.254 | 0.240 | -0.021 | 0.024 | 0.054 |
| C8 | 0.349 | 0.973 | 0.679 | 0.003 | 0.035 | 0.072 |
| C9 | -0.106 | 1.554 | 1.942 | -0.004 | -0.008 | -0.017 |
| C10 | -1.346 | 1.450 | 2.448 | 0.035 | 0.010 | -0.002 |
| C11 | -1.687 | 2.056 | 3.693 | -0.019 | 0.032 | 0.054 |
| N12 | -1.977 | 2.544 | 4.704 | 0.011 | -0.021 | -0.039 |
| C13 | -0.463 | 0.144 | -0.105 | 0.208 | 0.110 | -0.001 |
| H14 | -0.809 | -3.744 | -2.379 | 0.034 | -0.090 | 0.028 |
| H15 | 0.778 | -2.934 | -2.243 | -0.090 | 0.227 | -0.042 |
| H16 | -0.274 | -3.104 | -0.797 | 0.082 | -0.141 | 0.047 |
| H17 | 1.673 | -0.469 | -2.680 | 0.008 | -0.010 | -0.010 |
| H18 | 3.126 | 0.979 | -1.288 | 0.000 | 0.000 | -0.001 |
| H19 | 2.279 | 1.893 | 0.842 | -0.017 | -0.011 | -0.007 |
| H20 | 0.630 | 2.118 | 2.501 | 0.004 | 0.007 | 0.005 |
| H21 | -2.135 | 0.914 | 1.942 | -0.016 | -0.014 | -0.006 |
| H22 | -1.476 | -0.114 | 0.176 | -0.001 | 0.031 | 0.063 |

C[C@@H]1C(=O)NC(=O)[C@@H]1B(O)O

Energy above the relaxed shape: 3.244 eV

| atom | x (Å) | y (Å) | z (Å) | Fx (eV/Å) | Fy (eV/Å) | Fz (eV/Å) |
| --- | --- | --- | --- | --- | --- | --- |
| C1 | -1.424 | -1.052 | -0.862 | 1.928 | -4.516 | 7.375 |
| C2 | 0.007 | -0.940 | -0.606 | 5.700 | 1.277 | -4.010 |
| C3 | 0.501 | -1.839 | 0.424 | 1.457 | -3.447 | 4.475 |
| O4 | 0.510 | -3.080 | 0.475 | -0.153 | 3.521 | -0.330 |
| N5 | 1.014 | -0.974 | 1.652 | -1.790 | -2.828 | -5.500 |
| C6 | 1.033 | 0.312 | 1.141 | 0.814 | -2.414 | 5.100 |
| O7 | 1.210 | 1.178 | 1.935 | 0.862 | 3.809 | 1.902 |
| C8 | 0.750 | 0.471 | -0.197 | -3.535 | -0.506 | -4.893 |
| B9 | -0.260 | 1.771 | -0.455 | 0.315 | -3.940 | -5.255 |
| O10 | -1.008 | 1.876 | -1.701 | 0.860 | 0.580 | 2.072 |
| O11 | -0.256 | 2.720 | 0.346 | 1.101 | 4.196 | 6.214 |
| H12 | -1.613 | -2.132 | -0.941 | -0.223 | 0.274 | -0.001 |
| H13 | -1.814 | -0.602 | -1.582 | -2.894 | 4.211 | -6.053 |
| H14 | -1.804 | -0.737 | 0.120 | -1.022 | 0.011 | -0.438 |
| H15 | 0.666 | -1.267 | -1.588 | -1.749 | 0.454 | 2.107 |
| H16 | 1.392 | -1.432 | 2.475 | -0.085 | 0.747 | -0.200 |
| H17 | 1.699 | 0.601 | -0.755 | -0.647 | -0.101 | 0.103 |
| H18 | -1.404 | 2.782 | -1.726 | 0.483 | -1.238 | 0.062 |
| H19 | 0.316 | 2.576 | 1.236 | -1.419 | -0.088 | -2.730 |

N#C[C@@H]1C(=O)NC(=O)[C@H]1[SiH3]

Energy above the relaxed shape: 1.521 eV

| atom | x (Å) | y (Å) | z (Å) | Fx (eV/Å) | Fy (eV/Å) | Fz (eV/Å) |
| --- | --- | --- | --- | --- | --- | --- |
| N1 | 2.930 | 0.288 | -1.742 | 0.011 | 0.001 | 0.025 |
| C2 | 1.985 | 0.476 | -1.104 | -0.053 | -0.006 | -0.097 |
| C3 | 0.770 | 0.660 | -0.317 | 0.339 | 0.462 | -1.084 |
| C4 | 1.100 | 0.909 | 1.166 | 1.557 | 2.176 | -4.255 |
| O5 | 1.813 | 1.766 | 1.606 | -0.150 | -0.221 | 0.693 |
| N6 | 0.382 | -0.014 | 1.688 | 0.211 | -0.588 | 13.900 |
| C7 | -0.346 | -0.925 | 1.135 | -1.537 | -1.711 | -4.282 |
| O8 | -1.017 | -1.813 | 1.589 | 0.154 | 0.142 | 0.731 |
| C9 | -0.156 | -0.575 | -0.324 | -0.406 | -0.458 | -1.079 |
| Si10 | -1.823 | -0.285 | -1.173 | 0.102 | 0.005 | -0.035 |
| H11 | 0.274 | 1.565 | -0.675 | -0.013 | -0.005 | -0.060 |
| H12 | 0.418 | -0.058 | 2.897 | -0.153 | 0.168 | -4.376 |
| H13 | 0.325 | -1.429 | -0.804 | -0.012 | 0.036 | -0.067 |
| H14 | -1.538 | 0.187 | -2.539 | -0.036 | 0.007 | -0.016 |
| H15 | -2.608 | -1.524 | -1.190 | -0.013 | -0.002 | 0.002 |
| H16 | -2.516 | 0.778 | -0.418 | -0.002 | -0.006 | 0.001 |

C=CC/C=C/C(=C)C(C)C

Energy above the relaxed shape: 0.384 eV

| atom | x (Å) | y (Å) | z (Å) | Fx (eV/Å) | Fy (eV/Å) | Fz (eV/Å) |
| --- | --- | --- | --- | --- | --- | --- |
| C1 | 0.824 | -2.551 | -3.508 | -0.247 | -1.244 | 1.288 |
| C2 | 1.155 | -2.272 | -2.237 | 0.128 | 0.680 | -0.441 |
| C3 | 1.791 | -0.922 | -1.830 | -1.402 | -1.309 | 0.205 |
| C4 | 0.860 | -0.184 | -0.908 | -0.236 | 0.042 | 0.252 |
| C5 | 1.150 | 0.057 | 0.387 | -0.927 | 0.410 | -1.295 |
| C6 | 0.286 | 0.807 | 1.301 | 2.703 | -0.890 | 2.619 |
| C7 | 0.826 | 1.000 | 2.567 | -2.960 | 1.095 | -1.457 |
| C8 | -1.064 | 1.191 | 0.890 | -1.499 | 0.062 | 1.991 |
| C9 | -1.669 | 2.312 | 1.780 | -1.584 | -1.700 | -0.156 |
| C10 | -2.011 | -0.037 | 0.883 | 0.117 | 0.781 | -0.162 |
| H11 | 0.982 | -1.884 | -4.304 | 0.282 | 0.873 | -0.769 |
| H12 | 0.386 | -3.514 | -3.777 | 0.075 | 0.292 | 0.168 |
| H13 | 0.940 | -2.996 | -1.441 | 0.177 | 0.334 | -0.274 |
| H14 | 1.969 | -0.353 | -2.726 | 0.247 | 0.204 | -0.329 |
| H15 | 2.710 | -1.144 | -1.312 | 0.480 | 0.164 | 0.114 |
| H16 | -0.126 | 0.108 | -1.307 | 0.632 | -0.153 | 0.070 |
| H17 | 2.110 | -0.256 | 0.727 | 0.540 | -0.136 | 0.475 |
| H18 | 0.253 | 1.576 | 3.314 | 0.457 | -0.443 | -0.404 |
| H19 | 1.775 | 0.664 | 2.848 | 1.215 | -0.508 | 0.139 |
| H20 | -0.989 | 1.574 | -0.074 | -0.046 | 0.665 | -1.865 |
| H21 | -2.653 | 2.622 | 1.352 | 0.736 | -0.204 | 0.371 |
| H22 | -1.850 | 1.947 | 2.814 | 0.051 | 0.168 | -0.656 |
| H23 | -1.040 | 3.148 | 1.839 | 0.925 | 1.214 | -0.002 |
| H24 | -1.612 | -0.841 | 0.286 | 0.140 | -0.284 | -0.130 |
| H25 | -2.164 | -0.381 | 1.895 | 0.045 | -0.157 | 0.308 |
| H26 | -2.982 | 0.242 | 0.480 | -0.048 | 0.043 | -0.057 |